Bonds broken and formed (calculated, isolated molecules, 298.15 K, bond dissociation enthalpies in kJ/mol, ±3 kJ/mol)

CC(C)C1COC(OP(=O)(O)O)C1 + ClCl (chlorine) → CC(CCl)C1COC(OP(=O)(O)O)C1 + Cl (hydrogen chloride)
Broken: C-H in CC(C)C1COC(OP(=O)(O)O)C1 428, Cl-Cl in ClCl (chlorine) 242
Formed: C-Cl in CC(CCl)C1COC(OP(=O)(O)O)C1 349, H-Cl in Cl (hydrogen chloride) 431
ΔH = 670 - 780 = -110 kJ/mol